Geometry (computed, isolated molecules, Å, at the energy minimum):

CC(=O)N[C@@]1(N)Cc2cc(NC(C)(C)C)cnc2[C@H]1OC(F)(F)F, C15H21F3N4O2:

45
C15H21F3N4O2
H -1.3349 -0.6697 3.2741
C 0.2736 1.1048 -4.3786
H -1.2523 3.1775 4.0309
H -2.9034 -0.0110 5.0411
H -3.7122 2.6308 3.7576
H 1.3696 -2.7186 -0.5472
C 4.7467 -0.8373 -1.6831
C -3.4436 1.8045 3.0992
H 2.4434 0.0784 -2.2549
O 3.4616 -2.8522 -1.7563
F 0.5777 0.1368 -5.2603
C 3.4736 -1.6317 -1.8349
C -1.5253 1.0316 0.4561
C -0.4628 -0.1126 -1.1794
H -0.3823 -1.9252 1.6684
H 5.4009 -1.0715 -2.5206
H 1.7604 -3.1579 -3.3214
H -4.1971 1.0240 3.1938
C 0.5500 -2.2597 -1.0936
H 4.5773 0.2364 -1.6490
C 1.0626 -1.5364 -2.3633
N -1.7448 0.0567 2.7107
H -1.1919 0.3912 5.2789
C -2.1561 0.7765 4.9426
H -0.0327 1.9354 3.7199
H -3.4673 2.1748 2.0778
H -0.8783 2.7032 2.3768
C -1.2879 0.0189 1.4040
H -0.7507 -0.7381 -3.2261
H -2.4361 1.6006 5.5961
C -0.9939 2.3324 3.3927
C -0.1739 -1.1826 -0.3413
N 1.0774 -2.4298 -3.4968
F -1.0340 1.3219 -4.4906
H -0.1403 -3.0465 -1.4004
O 0.6458 0.7909 -3.1319
H 5.2460 -1.1559 -0.7718
C -0.5881 -1.1204 0.9720
H 1.3711 -1.9328 -4.3290
C -2.0737 1.2551 3.4965
N 2.3521 -0.9054 -2.0692
H -2.0617 1.9257 0.7299
F 0.9181 2.2003 -4.7369
C 0.0420 -0.3866 -2.5654
N -1.1248 0.9734 -0.8173

Rotational constants (GHz): 0.347, 0.130, 0.108

CC(=O)N[C@@]1(N)Cc2cccc(S(=O)(=O)c3ccnnc3)c21, C14H14N4O3S:

36
C14H14N4O3S
C -3.7385 -2.0474 -0.2463
C 1.9793 3.6218 -2.3234
N 1.2837 1.8222 -0.8437
H 0.3452 2.1627 -0.9833
C -2.4429 -1.5485 -0.3463
O -3.3437 0.7339 0.4672
C 2.5450 0.3621 0.7815
C 1.1539 0.0044 3.1457
C -1.8148 -3.7370 -0.9143
H 1.1644 4.1671 -1.8535
H 2.8772 4.2321 -2.3340
H -2.2512 -0.1150 2.8419
S -2.1356 0.1710 -0.0497
O 3.3577 1.7523 -1.7307
C -1.4291 -2.4182 -0.6898
H 3.1762 -0.5108 0.6327
C 0.4316 0.2649 0.8528
H 1.7071 3.4024 -3.3552
N 1.4260 -0.5797 -1.2811
C -0.9025 0.1458 1.1906
N -4.0376 -3.3253 -0.4775
H 2.2925 -0.5022 -1.8033
C 2.2854 2.3254 -1.6199
C -0.1993 -0.0985 3.4944
O -1.5155 0.7124 -1.2294
H 1.9207 -0.0581 3.9047
C -1.2156 -0.0348 2.5415
H -0.3934 -2.1097 -0.7727
H -0.4711 -0.2334 4.5315
C 1.4362 0.1890 1.8038
H -1.0901 -4.4908 -1.1871
C 1.4052 0.4813 -0.2986
N -3.0697 -4.1740 -0.8126
H 0.6698 -0.4172 -1.9386
H 3.1565 1.2546 0.8747
H -4.5628 -1.4052 0.0280

Rotational constants (GHz): 0.432, 0.189, 0.172

CC(=O)N[C@@]1(NC(=O)C2CCCC2)CC[C@@]2(C)CCSCC[C@@H]21, C18H30N2O2S:

53
C18H30N2O2S
C 2.5495 -0.7003 0.1156
H -0.8934 -1.8295 -1.5163
C -2.1165 3.0524 -1.3940
C -0.8047 -0.6927 3.0045
H -1.2791 -0.1564 5.0019
H -2.6608 -0.6502 4.0325
C 1.7616 -0.0544 1.2505
O -0.0812 2.5862 0.8704
H 0.9056 3.9987 -2.3976
H 2.6908 0.0248 -0.6874
C -1.2313 -3.5965 -0.3442
H -0.9140 1.0037 1.9158
C -0.9473 -2.1034 -0.4603
C 2.3040 -3.2299 0.0319
H -1.4106 -3.8566 0.7007
H -1.9753 4.7635 -0.0899
C 1.3559 -4.4130 0.2508
H -1.9724 0.9658 3.8078
H 1.1983 -0.8868 -2.2889
H 2.0054 0.9916 1.4238
H -0.6811 6.0847 -1.7300
C 1.6839 -1.8867 -0.4040
H -0.2202 0.2305 -1.1916
H 1.9383 -5.3338 0.2737
H 0.8585 -4.3350 1.2184
H -2.5859 2.8240 -2.3515
C -0.1899 1.9932 -0.1976
S 0.0529 -4.7046 -0.9747
H -0.4155 2.0427 -2.3229
H 0.5876 4.3120 -0.6894
H 2.8213 -3.0818 0.9850
C 0.1255 4.0489 -1.6403
N -0.6704 0.0257 1.8547
C -1.7369 -0.0746 4.0200
H 3.0690 -3.5079 -0.6971
C -0.6040 2.6974 -1.4710
C -0.9720 5.0633 -1.9689
C 1.6413 -1.8197 -1.9329
H -2.1257 -3.8589 -0.9097
H 0.3309 -2.2594 1.2240
H -1.8036 -1.5720 -0.0318
C -2.1530 4.5597 -1.1469
C 0.3076 -1.6862 0.2995
C 0.3093 -0.2360 0.8052
H 1.1000 -2.6552 -2.3691
H -1.2207 5.0254 -3.0320
H -2.6365 2.4795 -0.6266
N -0.0111 0.6541 -0.3060
H 2.6651 -1.8460 -2.3109
H 3.5401 -1.0306 0.4276
H 1.8853 -0.6065 2.1834
O -0.2700 -1.7712 3.2140
H -3.1045 5.0080 -1.4284

Rotational constants (GHz): 0.377, 0.148, 0.130